# Conformers of C#C[C@]1(Cl)C[C@@]2(C(=O)Oc3nnn[nH]3)OC[C@@H]2O1, computed (isolated molecules, atoms numbered as in the SMILES, hydrogens last, from a machine-learned potential, ±0.4 kJ/mol)

{"conformer": "1", "shape": "C5-C6-C7-O8 -130°; C6-C7-O9-C10 -179°; C7-O9-C10-N11 179°", "relative_energy_kj_per_mol": 0.0}
{"conformer": "2", "shape": "C5-C6-C7-O8 -147°; C6-C7-O9-C10 -174°; C7-O9-C10-N11 173°", "relative_energy_kj_per_mol": 0.3}
{"conformer": "3", "shape": "C5-C6-C7-O8 -14°; C6-C7-O9-C10 178°; C7-O9-C10-N11 -177°", "relative_energy_kj_per_mol": 1.2}
{"conformer": "4", "shape": "C5-C6-C7-O8 46°; C6-C7-O9-C10 -178°; C7-O9-C10-N11 179°", "relative_energy_kj_per_mol": 2.6}